## Bond dissociation enthalpies (computed, gas phase, 298.15 K, machine-learned potential, ±2 kJ/mol)

### C=C(C)C1CCC=C1NC(C)=O

| bond | radicals formed | bond dissociation enthalpy (kJ/mol) |
| --- | --- | --- |
| C-H | C=C(C)C1CC[C]=C1NC(C)=O + hydrogen atom, [H] | 484 |
| C-N | C=C(C)C1[C]=CCC1 + CC([NH])=O | 482 |
| C-H | [CH]=C(C)C1CCC=C1NC(C)=O + hydrogen atom, [H] | 469 |
| C-C | C=[C]C1CCC=C1NC(C)=O + methyl radical, [CH3] | 418 |
| C-H | [CH2]C(=O)NC1=CCCC1C(=C)C + hydrogen atom, [H] | 410 |
| C-H | C=C(C)C1[CH]CC=C1NC(C)=O + hydrogen atom, [H] | 405 |
| N-H | C=C(C)C1CCC=C1[N]C(C)=O + hydrogen atom, [H] | 389 |
| C-H | [CH2]C(=C)C1CCC=C1NC(C)=O + hydrogen atom, [H] | 372 |
| C-C | C=C(C)C1CCC=C1N[C]=O + methyl radical, [CH3] | 369 |
| C-C | C=[C]C + CC(=O)NC1=CCC[CH]1 | 360 |
| C-H | C=C(C)C1C[CH]C=C1NC(C)=O + hydrogen atom, [H] | 349 |
| C-N | C=C(C)C1CCC=C1[NH] + acetyl radical, C[C]=O | 337 |
| C-H | C=C(C)[C]1CCC=C1NC(C)=O + hydrogen atom, [H] | 336 |

### 2-dihydroxyborylthiophene, OB(O)c1cccs1

| bond | radicals formed | bond dissociation enthalpy (kJ/mol) |
| --- | --- | --- |
| B-O | hydroxyl radical, [OH] + O[B]c1cccs1 | 617 |
| C-B | O[B]O + [c]1cccs1 | 527 |
| C-H | OB(O)c1cc[c]s1 + hydrogen atom, [H] | 491 |
| O-H | [O]B(O)c1cccs1 + hydrogen atom, [H] | 486 |
| C-H | OB(O)c1c[c]cs1 + hydrogen atom, [H] | 483 |
| C-H | OB(O)c1[c]ccs1 + hydrogen atom, [H] | 475 |

### CN=C(CC(N)=O)OC

| bond | radicals formed | bond dissociation enthalpy (kJ/mol) |
| --- | --- | --- |
| N-H | CN=C(CC([NH])=O)OC + hydrogen atom, [H] | 476 |
| C-N | CN=C(C[C]=O)OC + amino radical, [NH2] | 421 |
| C-H | [CH2]OC(CC(N)=O)=NC + hydrogen atom, [H] | 415 |
| C-O | CN=[C]CC(N)=O + methoxy radical, C[O] | 395 |
| C-C | CN=[C]OC + [CH2]C(N)=O | 379 |
| C-H | CN=C([CH]C(N)=O)OC + hydrogen atom, [H] | 378 |
| C-H | [CH2]N=C(CC(N)=O)OC + hydrogen atom, [H] | 375 |
| C-C | [CH2]C(=NC)OC + N[C]=O | 338 |
| C-N | methyl radical, [CH3] + COC(=[N])CC(N)=O | 335 |
| C-O | CN=C([O])CC(N)=O + methyl radical, [CH3] | 304 |

### FC(F)C1CCCCS1

| bond | radicals formed | bond dissociation enthalpy (kJ/mol) |
| --- | --- | --- |
| C-F | fluorine atom, [F] + F[CH]C1CCCCS1 | 503 |
| C-H | F[C](F)C1CCCCS1 + hydrogen atom, [H] | 425 |
| C-H | FC(F)C1C[CH]CCS1 + hydrogen atom, [H] | 415 |
| C-H | FC(F)C1[CH]CCCS1 + hydrogen atom, [H] | 414 |
| C-H | FC(F)C1CC[CH]CS1 + hydrogen atom, [H] | 413 |
| C-H | FC(F)C1CCC[CH]S1 + hydrogen atom, [H] | 396 |
| C-H | FC(F)[C]1CCCCS1 + hydrogen atom, [H] | 384 |
| C-C | F[CH]F + [CH]1CCCCS1 | 365 |